Calculated positions (Å), relaxed molecules. Atoms in the order of the SMILES, hydrogens last

atom x y z
C1 -1.35 -4.12 -0.47
C2 -1.30 -2.63 -0.34
C3 -2.26 -1.95 0.43
C4 -2.24 -0.57 0.53
C5 -1.25 0.19 -0.10
C6 -1.27 1.65 0.04
C7 -0.21 2.47 0.17
C8 1.18 2.08 0.32
C9 2.19 2.95 0.35
C10 3.61 2.55 0.51
F11 4.15 3.12 1.66
C12 -0.31 -0.48 -0.88
C13 -0.33 -1.87 -0.99
H14 -0.41 -4.51 -0.88
H15 -2.15 -4.43 -1.14
H16 -1.52 -4.60 0.49
H17 -3.03 -2.52 0.94
H18 -2.99 -0.07 1.13
H19 -2.25 2.11 0.04
H20 -0.40 3.54 0.23
H21 1.40 1.02 0.42
H22 1.99 4.02 0.26
H23 3.70 1.47 0.61
H24 4.22 2.88 -0.32
H25 0.44 0.08 -1.42
H26 0.41 -2.37 -1.60

SMILES: Cc1ccc(/C=C\C=C\CF)cc1

atom x y z
C1 -2.43 -0.95 -2.65
O2 -2.43 -0.52 -1.31
C3 -1.17 -0.04 -0.86
C4 -0.16 -1.16 -0.68
C5 1.15 -0.62 -0.10
C6 0.93 0.12 1.22
B7 2.25 0.67 1.89
O8 3.51 0.44 1.40
O9 2.14 1.43 3.02
C10 -0.12 1.23 1.03
C11 -1.42 0.69 0.45
H12 -3.46 -1.17 -2.91
H13 -2.05 -0.16 -3.31
H14 -1.83 -1.85 -2.80
H15 -0.78 0.67 -1.60
H16 0.04 -1.66 -1.63
H17 -0.59 -1.90 0.00
H18 1.85 -1.45 0.03
H19 1.60 0.06 -0.82
H20 0.50 -0.60 1.94
H21 3.51 -0.09 0.60
H22 3.01 1.70 3.34
H23 0.29 1.99 0.36
H24 -0.31 1.73 1.98
H25 -2.14 1.49 0.28
H26 -1.87 -0.02 1.15

SMILES: CO[C@@H]1CC[C@@H](B(O)O)CC1

atom x y z
C1 -4.31 1.33 -3.27
C2 -2.84 1.38 -3.01
O3 -2.13 2.35 -3.14
O4 -2.38 0.19 -2.58
C5 -0.99 0.16 -2.29
S6 -0.57 0.99 -0.75
C7 -0.61 -0.41 0.35
O8 -0.89 -1.53 0.00
C9 -0.20 -0.06 1.76
C10 1.25 -0.39 1.97
C11 2.21 0.62 2.04
C12 3.56 0.31 2.21
C13 3.93 -1.01 2.29
F14 5.22 -1.32 2.45
C15 3.00 -2.04 2.22
C16 1.66 -1.72 2.06
H17 -4.64 2.26 -3.70
H18 -4.83 1.15 -2.33
H19 -4.54 0.49 -3.93
H20 -0.73 -0.89 -2.17
H21 -0.42 0.64 -3.08
H22 -0.38 1.00 1.95
H23 -0.84 -0.64 2.43
H24 1.90 1.65 1.97
H25 4.31 1.09 2.27
H26 3.34 -3.07 2.28
H27 0.93 -2.51 1.98

SMILES: CC(=O)OCSC(=O)Cc1ccc(F)cc1

atom x y z
N1 -1.05 3.64 4.28
C2 -1.95 3.12 3.78
C3 -3.10 2.49 3.13
C4 -3.14 2.78 1.64
O5 -1.95 2.32 0.99
C6 -1.91 0.99 0.74
O7 -2.80 0.23 1.04
C8 -0.64 0.63 0.08
C9 -0.42 -0.65 -0.27
C10 0.77 -1.17 -0.93
C11 1.94 -0.41 -1.09
C12 3.04 -0.94 -1.73
C13 2.98 -2.24 -2.20
N14 4.16 -2.81 -2.87
O15 5.13 -2.09 -3.00
O16 4.09 -3.97 -3.25
C17 1.85 -3.03 -2.05
C18 0.75 -2.48 -1.41
H19 -4.01 2.86 3.59
H20 -3.05 1.41 3.29
H21 -4.01 2.29 1.20
H22 -3.17 3.85 1.45
H23 0.06 1.43 -0.11
H24 -1.21 -1.36 -0.05
H25 1.98 0.60 -0.71
H26 3.95 -0.37 -1.86
H27 1.85 -4.04 -2.42
H28 -0.14 -3.08 -1.28

SMILES: N#CCCOC(=O)/C=C/c1ccc([N+](=O)[O-])cc1

atom x y z
O1 -1.77 4.48 -1.52
N2 -1.80 3.55 -2.31
O3 -2.17 3.63 -3.47
C4 -1.34 2.24 -1.84
C5 -0.90 2.11 -0.53
C6 -0.46 0.87 -0.08
C7 -0.47 -0.21 -0.95
O8 -0.07 -1.47 -0.60
C9 0.59 -1.62 0.61
C10 -0.08 -2.22 1.66
C11 0.59 -2.43 2.86
C12 1.91 -2.03 3.00
C13 2.57 -1.42 1.93
C14 1.91 -1.22 0.73
C15 -0.92 -0.07 -2.27
C16 -1.36 1.16 -2.71
H17 -0.90 2.97 0.12
H18 -0.11 0.76 0.93
H19 -1.11 -2.52 1.53
H20 0.08 -2.90 3.69
H21 2.43 -2.18 3.94
H22 3.60 -1.12 2.04
H23 2.41 -0.75 -0.11
H24 -0.92 -0.93 -2.92
H25 -1.71 1.30 -3.72

SMILES: O=[N+]([O-])c1ccc(Oc2ccccc2)cc1

atom x y z
C1 -3.81 -0.16 -1.17
O2 -2.53 -0.54 -1.69
C3 -1.61 0.43 -1.67
O4 -1.81 1.54 -1.22
C5 -0.31 -0.02 -2.29
C6 0.89 0.73 -1.73
C7 1.17 0.35 -0.30
C8 0.66 1.11 0.76
C9 0.89 0.74 2.08
C10 1.62 -0.41 2.32
N11 1.85 -0.82 3.71
O12 2.50 -1.84 3.91
O13 1.39 -0.11 4.60
C14 2.13 -1.19 1.30
C15 1.90 -0.80 -0.01
H16 -3.71 0.18 -0.14
H17 -4.24 0.64 -1.76
H18 -4.42 -1.05 -1.22
H19 -0.40 0.16 -3.36
H20 -0.21 -1.10 -2.16
H21 0.70 1.80 -1.80
H22 1.76 0.50 -2.34
H23 0.08 2.00 0.54
H24 0.50 1.32 2.90
H25 2.70 -2.08 1.54
H26 2.30 -1.40 -0.82

SMILES: COC(=O)CCc1ccc([N+](=O)[O-])cc1